# Acidities, calculated (isolated molecules, 298.15 K, machine-learned potential, ±1.8 kJ/mol)

## CCCC(C)OO

| ion formed | atom | deprotonation enthalpy (kJ/mol) |
| --- | --- | --- |
| CCCC(C)O[O-] | O | 1544 |

## O=C(O)C1C=CC1

| ion formed | atom | deprotonation enthalpy (kJ/mol) |
| --- | --- | --- |
| O=C([O-])C1C=CC1 | O | 1440 |
| O=C(O)[C-]1C=CC1 | C | 1523 |

## CCc1ccnc(N)n1

| ion formed | atom | deprotonation enthalpy (kJ/mol) |
| --- | --- | --- |
| CCc1ccnc([NH-])n1 | N | 1516 |

## O=C(O)CCBr

| ion formed | atom | deprotonation enthalpy (kJ/mol) |
| --- | --- | --- |
| O=C([O-])CCBr | O | 1409 |